**Computed electron affinities of radicals (gas phase, 298.15 K, machine-learned potential, ±0.5 kcal/mol)**

radical,anion,electron affinity (kcal/mol)
[S]C1CCCC(C2CC2)C1,[S-]C1CCCC(C2CC2)C1,49.6